Calculated enthalpies of isomers (isolated molecules, 298.15 K)

C6H9NO4S (±0.2 kcal/mol):

isomer: ΔH relative to the lowest isomer listed (kcal/mol)
- C=C(CO/C=C/[N+](=O)[O-])[S@@](C)=O: 0.0
- C=C(CO/C=C\[N+](=O)[O-])[S@@](C)=O: 2.0

C12H13ClO (±0.2 kcal/mol):

- C=C[C@@H](Cl)OC/C=C/c1ccccc1: 0.0
- C=C[C@@H](Cl)OC/C=C\c1ccccc1: 1.9

C11H21NO (±0.2 kcal/mol):

- CO[C@@H]1CCC[C@@]2(CN)CCC[C@@H]12: 0.0
- CO[C@@H]1CCC[C@]2(CN)CCC[C@H]12: 0.4
- CO[C@@H]1CCC[C@]2(CN)CCC[C@@H]12: 2.7
- CO[C@@H]1CCC[C@@]2(CN)CCC[C@H]12: 3.6

C9H11BF3NO2 (±0.7 kcal/mol):

- N[C@@H](Cc1ccc(C(F)(F)F)cc1)B(O)O: 0.0
- NCOB(O)c1ccccc1CC(F)(F)F: 5.4

C11H9ClFN3O2 (±0.8 kcal/mol):

- C[C@@](O)(C(N)=O)c1nncc2c(F)ccc(Cl)c12: 0.0
- CC(=O)[C@@H](Cc1onc(F)c1Cl)c1cccnn1: 52.8

C4H6BrN (±0.16 kcal/mol):

- C/N=C/C=C/Br: 0.0
- C/N=C/C=C\Br: 0.0
- C/N=C\C=C\Br: 3.7
- C/N=C\C=C/Br: 4.4

C10H14FNO3 (±0.2 kcal/mol):

- C=C[C@@]1(C(N)=O)C[C@@H]2OC[C@@H](F)[C@]2(O)C1: 0.0
- C=C[C@@]1(C(N)=O)C[C@@H]2OC[C@H](F)[C@]2(O)C1: 2.8
- C=C[C@@]1(C(N)=O)C[C@@H]2OC[C@@H](F)[C@@]2(O)C1: 9.3
- C=C[C@@]1(C(N)=O)C[C@@H]2OC[C@H](F)[C@@]2(O)C1: 13.2

C5H6N2O5S (±0.2 kcal/mol):

- C[S@@](=O)[C@H]1C(=O)NC(=O)[C@@H]1[N+](=O)[O-]: 0.0
- C[S@@](=O)[C@@H]1C(=O)NC(=O)[C@H]1[N+](=O)[O-]: 0.6
- C[S@@](=O)[C@H]1C(=O)NC(=O)[C@H]1[N+](=O)[O-]: 3.7
- C[S@@](=O)[C@@H]1C(=O)NC(=O)[C@@H]1[N+](=O)[O-]: 4.9